# Enthalpies of isomers, computed (isolated molecules, 298.15 K)

## C8H9N (±0.19 kcal/mol)

isomer	relative enthalpy (kcal/mol)
N[C@H]1C=CC2=CC=C[C@@H]21	0.0
N[C@H]1C=CC2=CC=C[C@H]21	0.4

## C7H14BNO2Si (±0.5 kcal/mol)

isomer	relative enthalpy (kcal/mol)
C[Si](C)(C)OB(O)c1cc[nH]c1	0.0
C[Si](C)(C)c1ccc(B(O)O)[nH]1	20.9

## C6H11N (±0.3 kcal/mol)

isomer	relative enthalpy (kcal/mol)
C=C(C)/C(C)=C/N	0.0
C=CC/C=C(/C)N	4.0
C/C(=C/N)C1CC1	12.2
CC=C=CN(C)C	30.6

## C3H6BrNO3 (±0.4 kcal/mol)

isomer	relative enthalpy (kcal/mol)
N[C@H](Br)C(=O)OCO	0.0
NCOC(=O)[C@H](O)Br	2.6
N[C@H](O)C(=O)OCBr	6.5
O=C(O)[C@H](CO)NBr	19.3
COCN(Br)C(=O)O	25.1

## C16H21BrN2O2 (±0.3 kcal/mol)

isomer	relative enthalpy (kcal/mol)
Cc1ccnc(OC(=O)[C@H]2CCC[C@]3(Br)CNC[C@H]23)c1C	0.0
Cc1ccnc(OC(=O)[C@H]2CCC[C@@]3(Br)CNC[C@@H]23)c1C	0.1
Cc1ccnc(OC(=O)[C@H]2CCC[C@@]3(Br)CNC[C@H]23)c1C	0.2
Cc1ccnc(OC(=O)[C@H]2CCC[C@]3(Br)CNC[C@@H]23)c1C	5.6

## C6H8N2O3 (±0.5 kcal/mol)

isomer	relative enthalpy (kcal/mol)
CCN1C(=O)CC(=O)NC1=O	0.0
CC(=O)NC[C@H](C#N)C(=O)O	21.5
CC(=O)Oc1cc(CN)no1	70.0
C#CCCC(=N)OC[N+](=O)[O-]	146.4

## C2H7NO2Si (±0.3 kcal/mol)

isomer	relative enthalpy (kcal/mol)
CC[SiH2][N+](=O)[O-]	0.0
C[SiH2]C[N+](=O)[O-]	6.1

## C7H10F3N3O2S (±0.3 kcal/mol)

isomer	relative enthalpy (kcal/mol)
C[C@H](CO)[C@H](OCC(F)(F)F)c1nnns1	0.0
C[C@H](CO)[C@@H](OCC(F)(F)F)c1nnns1	0.9